# Enthalpies of isomers, computed (isolated molecules, 298.15 K)

## C16H24ClN3O (±0.9 kcal/mol)

isomer	ΔH relative to the lowest isomer listed (kcal/mol)
N#C[C@]1(N[C@H]2CCC[C@H]3CCN[C@@H]32)CCC[C@@H]1C(=O)CCl	21.2
CC(C)(C(=O)NC1CCCCC1)[C@H]1C[C@H](Cl)c2cn[nH]c21	0.0

## C6H9ClN2O (±0.5 kcal/mol)

isomer	ΔH relative to the lowest isomer listed (kcal/mol)
CO/C(CCC#N)=N/CCl	31.9
C=C[C@H](N/C=C\Cl)C(N)=O	29.2
CC(=O)[C@](N)(C#N)CCCl	21.4
CC(=O)C[C@](N)(C#N)CCl	18.9
CN(CC#N)C(=O)CCCl	17.8
N#CCCC(=O)NCCCl	6.2
N#CCCNC(=O)CCCl	5.9
N#CC[C@H](Cl)CCC(N)=O	0.0

## C11H11N3O3S (±0.3 kcal/mol)

isomer	ΔH relative to the lowest isomer listed (kcal/mol)
O=[N+]([O-])[C@H](O)Cn1cccc1/C=C/c1nccs1	0.7
O=[N+]([O-])[C@H](O)Cn1cccc1/C=C\c1nccs1	0.0

## C6H14N2O2S (±0.2 kcal/mol)

isomer	ΔH relative to the lowest isomer listed (kcal/mol)
CN(C)C/N=C\CS(C)(=O)=O	3.6
CN(C)C/N=C/CS(C)(=O)=O	0.0

## C9H13N3O4S (±0.3 kcal/mol)

isomer	ΔH relative to the lowest isomer listed (kcal/mol)
CC(=O)O[C@]1(OCC#N)CNCS[C@H]1/C=N\O	4.0
CC(=O)O[C@]1(OCC#N)CNCS[C@@H]1/C=N\O	1.3
CC(=O)O[C@]1(OCC#N)CNCS[C@@H]1/C=N/O	0.6
CC(=O)O[C@]1(OCC#N)CNCS[C@H]1/C=N/O	0.0

## C13H11NO2S2 (±0.8 kcal/mol)

isomer	ΔH relative to the lowest isomer listed (kcal/mol)
O=S(=O)(c1ccccn1)[C@H]1CSc2ccccc21	1.1
O=S(=O)(c1ccccc1)[C@H]1CSc2cnccc21	0.0